Computed enthalpies of isomers of C13H17NO2 (gas phase, 298.15 K, from a machine-learned potential, ±0.7 kcal/mol)

isomer: ΔH relative to the lowest isomer listed (kcal/mol)
COc1ccc(CC(=O)/N=C/C(C)C)cc1: 0.0
COC(=O)c1cccc(N(C)C)c1C1CC1: 14.1
C=CO[C@@H](/C=C/c1ccc(N)cc1)CCO: 18.4